Calculated positions (Å) and forces (eV/Å, ±0.009), a distorted molecule. Atoms in the order of the SMILES, hydrogens last

C#Cc1cccc(-c2ccccc2)c1:

Energy above the relaxed shape: 2.592 eV

atom x y z Fx Fy Fz
C1 -2.867 2.517 -3.012 -5.400 10.767 -6.666
C2 -2.418 1.644 -2.494 4.732 -8.821 5.503
C3 -1.878 0.575 -1.791 0.954 -3.644 2.104
C4 -2.439 -0.735 -1.914 1.452 -1.380 1.250
C5 -1.890 -1.907 -1.174 0.305 7.287 -1.785
C6 -0.813 -1.677 -0.371 -0.196 -1.479 1.035
C7 -0.281 -0.426 -0.153 0.803 2.445 0.373
C8 0.850 -0.159 0.867 -1.851 -5.697 -5.195
C9 0.805 0.925 1.554 4.119 4.887 5.138
C10 1.969 1.161 2.450 0.116 -2.939 -1.149
C11 3.044 0.143 2.569 -6.652 3.464 -2.769
C12 2.927 -0.924 1.737 2.493 -3.133 0.262
C13 1.884 -1.146 0.898 -1.132 2.926 1.232
C14 -0.788 0.698 -0.853 -1.616 -2.349 -1.174
H15 -3.263 3.353 -3.567 0.203 -0.545 0.431
H16 -3.252 -0.942 -2.584 -0.258 0.247 -0.205
H17 -2.256 -2.801 -1.370 -1.704 -3.944 -0.590
H18 -0.506 -2.544 0.209 0.523 0.277 0.024
H19 0.151 1.781 1.521 -0.644 -0.471 -0.340
H20 1.953 2.050 3.030 0.274 0.513 0.487
H21 3.763 0.310 3.213 3.635 0.560 2.963
H22 3.728 -1.727 1.809 -0.966 1.068 -0.232
H23 1.849 -1.960 0.270 -0.146 -1.604 -1.201
H24 -0.375 1.645 -0.792 0.955 1.562 0.503